Geometry (computed, isolated molecules, Å, at the energy minimum):

COc1cnc(C(N)=O)nc1, C6H7N3O2:

Rotational constants (GHz): 3.572, 0.606, 0.520

18
C6H7N3O2
H 1.643 0.382 3.162
H -1.234 -1.983 0.730
C -0.053 0.137 -1.438
C -0.059 0.356 -2.936
H -0.800 -0.522 -4.611
H 1.146 1.558 1.207
C -0.049 -0.251 1.199
N 0.603 1.022 -0.703
O -0.105 -0.533 2.517
H 0.420 -0.023 4.387
N -0.756 -0.588 -3.612
N -0.713 -0.936 -0.977
C -0.708 -1.124 0.333
O 0.508 1.291 -3.458
C 0.576 0.360 3.385
H -1.190 -1.341 -3.114
C 0.607 0.829 0.618
H 0.164 1.367 3.309

COc1cnc(C=O)nc1, C6H6N2O2:

Rotational constants (GHz): 4.954, 0.734, 0.642

16
C6H6N2O2
H 2.507 2.935 0.309
H -1.690 -3.340 -1.110
N -0.408 1.524 1.260
O -1.406 -1.603 -0.143
C -1.087 0.427 0.979
N 1.284 0.843 -0.273
C 0.593 -0.268 -0.553
H -0.824 -2.118 -2.068
H 1.031 -0.943 -1.274
C 1.571 2.901 0.888
C -0.626 -0.525 0.061
C 0.755 1.678 0.613
O 1.254 3.768 1.661
H 0.016 -2.986 -0.755
C -0.936 -2.562 -1.078
H -2.033 0.268 1.482

COc1cnc(CO)nc1, C6H8N2O2:

Rotational constants (GHz): 3.955, 0.750, 0.636

18
C6H8N2O2
O 2.948 -1.738 -1.374
C -1.743 2.669 0.784
O -1.969 1.277 0.941
H 0.444 1.889 -0.279
C -0.996 0.460 0.480
C 1.807 -2.343 -0.826
H -0.850 2.983 1.325
H 2.785 -0.787 -1.345
H 1.326 -2.990 -1.565
C -1.204 -0.917 0.623
N 1.083 -0.057 -0.539
C 0.187 0.852 -0.122
C 0.794 -1.334 -0.356
H 2.084 -2.971 0.024
N -0.323 -1.812 0.212
H -2.116 -1.274 1.085
H -1.644 2.932 -0.270
H -2.614 3.162 1.201

COc1cnc(N(C)C)nc1, C7H11N3O:

Rotational constants (GHz): 3.279, 0.613, 0.523

22
C7H11N3O
H 3.305 -1.323 -1.812
H -0.610 2.431 -0.287
H -2.861 2.939 0.103
O -2.477 1.488 1.536
N -0.251 -1.213 0.751
C 1.617 -2.740 -0.462
C -1.236 -0.492 1.257
C 0.586 -0.577 -0.096
H 1.810 -0.843 -2.640
H 2.615 -3.121 -0.667
C 2.379 -0.762 -1.708
H 0.915 -3.194 -1.169
C -2.660 2.843 1.172
C -1.429 0.853 0.944
H -3.516 3.195 1.735
C -0.534 1.403 0.041
N 1.649 -1.296 -0.577
N 0.470 0.695 -0.487
H -1.918 -0.985 1.939
H 1.321 -3.027 0.541
H 2.607 0.285 -1.542
H -1.783 3.441 1.429